**Reaction energies, computed (isolated molecules, 298.15 K, from a machine-learned potential, ±3 kJ/mol)**

reaction	heat of reaction (kJ/mol)
CC(Cl)(C[N+](=O)[O-])OS(=O)(=O)O + hydrogen chloride, Cl → CC(C[N+](=O)[O-])OS(=O)(=O)O + chlorine, ClCl	109.5
CC(OS(=O)(=O)O)C(Cl)[N+](=O)[O-] + hydrogen chloride, Cl → CC(C[N+](=O)[O-])OS(=O)(=O)O + chlorine, ClCl	96.2
CC(CN)OS(=O)(=O)O + 2 water, O → CC(C[N+](=O)[O-])OS(=O)(=O)O + 3 hydrogen, [H][H]	469.6
CC(O)C[N+](=O)[O-] + O=S(=O)(O)O → CC(C[N+](=O)[O-])OS(=O)(=O)O + water, O	-12.9
ethane, CC + O=[N+]([O-])CCOS(=O)(=O)O → CC(C[N+](=O)[O-])OS(=O)(=O)O + methane, C	-30.8
C=Cc1cnc2ncnc([N+](=O)[O-])c2c1C(C)C + water, O → C=Cc1cnc2ncncc2c1C(C)C + nitric acid, O[N+](=O)[O-]	89.9
C=Cc1cnc2nc([N+](=O)[O-])ncc2c1C(C)C + water, O → C=Cc1cnc2ncncc2c1C(C)C + nitric acid, O[N+](=O)[O-]	105.4
CC(C)c1c(C2CC=CCC2)cnc2ncncc12 → C=Cc1cnc2ncncc2c1C(C)C + 1,3-butadiene, C=CC=C	155.9
C=Cc1cnc2ncncc2c1C(C)(C)Cl + hydrogen chloride, Cl → C=Cc1cnc2ncncc2c1C(C)C + chlorine, ClCl	98.3
CC(C)c1c(C(C)O)cnc2ncncc12 → C=Cc1cnc2ncncc2c1C(C)C + water, O	38.1
CCc1cnc2ncncc2c1C(C)C → C=Cc1cnc2ncncc2c1C(C)C + hydrogen, [H][H]	122.8
C=Cc1cnc2ncncc2c1C + propane, CCC → C=Cc1cnc2ncncc2c1C(C)C + methane, C	-2.2
CC(C)c1c(CCCl)cnc2ncncc12 → C=Cc1cnc2ncncc2c1C(C)C + hydrogen chloride, Cl	55.8
COC(=O)c1nc(C=O)c(Cl)s1 + hydrogen chloride, Cl → COC(=O)c1nc(C=O)cs1 + chlorine, ClCl	93.7
COC(=O)c1nc(C=O)c([N+](=O)[O-])s1 + water, O → COC(=O)c1nc(C=O)cs1 + nitric acid, O[N+](=O)[O-]	66.9
formaldehyde, C=O + COC(=O)c1nc(C)cs1 → COC(=O)c1nc(C=O)cs1 + methane, C	-40.6
COC(=O)c1nc(C(=O)O)cs1 + water, O → COC(=O)c1nc(C=O)cs1 + hydrogen peroxide, OO	363.1
O=Cc1csc(C(=O)OCCl)n1 + hydrogen chloride, Cl → COC(=O)c1nc(C=O)cs1 + chlorine, ClCl	114.0
CN=Cc1csc(C(=O)OC)n1 + water, O → COC(=O)c1nc(C=O)cs1 + methylamine, CN	23.9
COC(=O)c1nc(C(O)OC)cs1 → COC(=O)c1nc(C=O)cs1 + methanol, CO	41.6
COC(=O)c1nc(C(O)C#N)cs1 → COC(=O)c1nc(C=O)cs1 + hydrogen cyanide, C#N	44.4
CN(C)c1csc(Cl)c1O + hydrogen chloride, Cl → CN(C)c1cscc1O + chlorine, ClCl	105.2
CN(C)c1csc([N+](=O)[O-])c1O + water, O → CN(C)c1cscc1O + nitric acid, O[N+](=O)[O-]	133.9
CN(C)c1c(O)csc1Cl + hydrogen chloride, Cl → CN(C)c1cscc1O + chlorine, ClCl	104.9
CN(C)c1c(O)csc1[N+](=O)[O-] + water, O → CN(C)c1cscc1O + nitric acid, O[N+](=O)[O-]	106.0
CN(CCl)c1cscc1O + hydrogen chloride, Cl → CN(C)c1cscc1O + chlorine, ClCl	136.6
COc1ccc2ccc(Br)nc2c1[N+](=O)[O-] + water, O → COc1ccc2ccc(Br)nc2c1 + nitric acid, O[N+](=O)[O-]	82.9
ClCOc1ccc2ccc(Br)nc2c1 + hydrogen chloride, Cl → COc1ccc2ccc(Br)nc2c1 + chlorine, ClCl	122.2
COc1ccc2ccc(Br)nc2c1Cl + hydrogen chloride, Cl → COc1ccc2ccc(Br)nc2c1 + chlorine, ClCl	97.5
COc1ccc2cc(Cl)c(Br)nc2c1 + hydrogen chloride, Cl → COc1ccc2ccc(Br)nc2c1 + chlorine, ClCl	109.5
COc1cc2nc(Br)ccc2cc1[N+](=O)[O-] + water, O → COc1ccc2ccc(Br)nc2c1 + nitric acid, O[N+](=O)[O-]	97.2
COc1ccc2ccc(Cl)nc2c1 + hydrogen bromide, Br → COc1ccc2ccc(Br)nc2c1 + hydrogen chloride, Cl	-2.6
CC(C)(C)c1cc2c(B(O)OC(N)=O)nc(Cl)cc2cn1 + hydrogen chloride, Cl → CC(C)(C)c1cc2c(B(O)OC(N)=O)nccc2cn1 + chlorine, ClCl	127.9
ethane, CC + CC(C)c1cc2c(B(O)OC(N)=O)nccc2cn1 → CC(C)(C)c1cc2c(B(O)OC(N)=O)nccc2cn1 + methane, C	-31.5
CC(C)(C)c1ncc2ccnc(B(O)OC(N)=O)c2c1[N+](=O)[O-] + water, O → CC(C)(C)c1cc2c(B(O)OC(N)=O)nccc2cn1 + nitric acid, O[N+](=O)[O-]	81.5
CC(C)(C)c1cc2c(B(O)OC(N)=O)nc([N+](=O)[O-])cc2cn1 + water, O → CC(C)(C)c1cc2c(B(O)OC(N)=O)nccc2cn1 + nitric acid, O[N+](=O)[O-]	125.0
CC(C)(CCl)c1cc2c(B(O)OC(N)=O)nccc2cn1 + hydrogen chloride, Cl → CC(C)(C)c1cc2c(B(O)OC(N)=O)nccc2cn1 + chlorine, ClCl	119.5
CC(C)(C)c1ncc2ccnc(B(O)OC(N)=O)c2c1Cl + hydrogen chloride, Cl → CC(C)(C)c1cc2c(B(O)OC(N)=O)nccc2cn1 + chlorine, ClCl	92.9
CC(C)(C)c1cc2c(B(O)OC(=O)O)nccc2cn1 + ammonia, N → CC(C)(C)c1cc2c(B(O)OC(N)=O)nccc2cn1 + water, O	-30.7